Isomers, computed (gas phase, 298.15 K)

C10H9FN2O3 (±0.011 eV):

| isomer | relative enthalpy (eV) |
| --- | --- |
| NC(=O)/C=N\OC(=O)Cc1ccc(F)cc1 | 0.135 |
| NC(=O)/C=N/OC(=O)Cc1ccc(F)cc1 | 0.000 |

C10H10ClF (±0.02 eV):

| isomer | relative enthalpy (eV) |
| --- | --- |
| Fc1ccc([C@H]2C[C@@H]2CCl)cc1 | 0.329 |
| C/C(=C/CF)c1ccc(Cl)cc1 | 0.062 |
| Fc1ccc(/C=C/CCCl)cc1 | 0.000 |
| C=C[C@H](Cl)Cc1ccc(F)cc1 | 0.088 |
| FC/C=C/Cc1ccc(Cl)cc1 | 0.192 |
| C=CC[C@H](F)c1ccc(Cl)cc1 | 0.123 |

C7H13ClO2 (±0.02 eV):

| isomer | relative enthalpy (eV) |
| --- | --- |
| CC(C)CC(=O)OCCCl | 0.019 |
| COC[C@H](Cl)CCC(C)=O | 0.843 |
| COC(=O)CCCCCCl | 0.128 |
| CC(=O)OCCCCCCl | 0.018 |
| CC(C)(C)CC(=O)OCCl | 0.000 |

C15H29N2O2PS (±0.013 eV):

| isomer | relative enthalpy (eV) |
| --- | --- |
| CP(C)[C@]1([N+](=O)[O-])CCCC[C@@H]1CCC[C@@H]1CNCSC1 | 0.000 |
| CP(C)[C@]1([N+](=O)[O-])CCCC[C@@H]1CCC[C@H]1CNCSC1 | 0.108 |
| CP(C)[C@]1([N+](=O)[O-])CCCC[C@H]1CCC[C@@H]1CNCSC1 | 0.102 |
| CP(C)[C@]1([N+](=O)[O-])CCCC[C@H]1CCC[C@H]1CNCSC1 | 0.269 |

C6H13NOS (±0.008 eV):

| isomer | relative enthalpy (eV) |
| --- | --- |
| CN(/C=C/S)CCCO | 0.000 |
| CN(/C=C\S)CCCO | 0.071 |

C8H13NO2 (±0.009 eV):

| isomer | relative enthalpy (eV) |
| --- | --- |
| CO/C(=C/NC(C)=O)C1CC1 | 0.042 |
| CO/C(=C\NC(C)=O)C1CC1 | 0.000 |